Computed positions (Å) and forces (kJ/mol/Å, ±0.9), a distorted molecule. Atoms in the order of the SMILES, hydrogens last

O=N[C@H](C[SiH3])c1cccs1

Energy above the relaxed shape: 207.6 kJ/mol

19
positions, forces
O 0.948 -2.894 -1.786 -148.7 474.4 133.8
N 0.741 -1.609 -1.730 197.4 -345.8 -306.8
C -0.061 -1.002 -0.676 -30.9 -344.5 26.1
C -1.348 -0.510 -1.186 -279.4 74.1 -248.6
Si -2.502 0.179 0.227 66.3 3.7 -252.8
C 0.726 0.039 -0.105 417.0 151.7 495.0
C 1.378 -0.097 1.259 -0.5 345.7 -530.1
C 2.264 1.045 1.520 -290.3 -85.3 10.8
C 2.092 2.026 0.591 209.7 201.7 -105.6
S 1.306 1.552 -0.871 -98.7 -130.5 139.0
H -0.176 -1.899 -0.026 -34.2 94.8 57.2
H -1.208 0.278 -2.093 -26.5 -161.9 211.1
H -2.003 -1.358 -1.622 113.7 104.2 42.3
H -1.912 1.351 0.758 31.1 100.8 55.3
H -2.580 -0.819 1.220 -31.0 -92.6 89.1
H -3.752 0.494 -0.501 -8.8 -9.5 34.3
H 1.344 -0.948 1.830 -40.5 -175.6 116.1
H 2.581 1.270 2.515 68.2 -6.7 26.5
H 2.638 3.055 0.577 -114.1 -198.6 7.4